**Torsional energies, calculated (isolated molecules, the rest relaxed at each angle, atoms numbered as in the SMILES, hydrogens last, machine-learned potential, ±0.1 kcal/mol)**

NCC(=O)Cl

N1-C2-C3-O4 angle (degrees): relative energy (kcal/mol)
-150: 1.8
-120: 1.6
-90: 2.4
-60: 3.0
-30: 1.2
0: 0.0
30: 1.2
60: 3.0
90: 2.4
120: 1.6
150: 1.8
180: 2.1

c1ccc(Oc2cccs2)cc1

C4-O5-C6-C7 angle (degrees): relative energy (kcal/mol)
-150: 0.8
-120: 0.1
-90: 0.1
-60: 0.6
-30: 1.0
0: 1.2
30: 1.0
60: 0.6
90: 0.1
120: 0.1
150: 0.8
180: 1.5